# Conformers (calculated, gas phase, atoms numbered as in the SMILES, hydrogens last, ±0.004 eV)

## CC(C)(C)[C@@H]1NC(=O)[C@H]1c1ccccc1

conformer,shape,relative energy (eV)
1,C1-C2-C5-N6 -68°; C7-C9-C10-C11 137°,0.000
2,C1-C2-C5-N6 172°; C7-C9-C10-C11 -7°,0.010

## CC(C)(C)[C@@H]1NC(=O)[C@@H]1c1ccco1

conformer,shape,relative energy (eV)
1,C1-C2-C5-N6 58°; C7-C9-C10-C11 7°,0.000
2,C1-C2-C5-N6 57°; C7-C9-C10-C11 162°,0.068

## CC(C)(C)[C@@H]1NC(=O)[C@H]1c1ccco1

conformer,shape,relative energy (eV)
1,C1-C2-C5-N6 -69°; C7-C9-C10-C11 -9°,0.000
2,C1-C2-C5-N6 174°; C7-C9-C10-C11 -124°,0.013
3,C1-C2-C5-N6 -68°; C7-C9-C10-C11 82°,0.063

## CC(C)[C@@H]1C(=O)N[C@@H]1C

conformer,shape,relative energy (eV)
1,C1-C2-C4-C5 -62°,0.000
2,C1-C2-C4-C5 -94°,0.068
3,C1-C2-C4-C5 49°,0.117

## CC(C)[C@@H]1C(=O)N[C@H]1C

conformer,shape,relative energy (eV)
1,C1-C2-C4-C5 167°,0.000
2,C1-C2-C4-C5 45°,0.027
3,C1-C2-C4-C5 171°,0.028

## CC(C)[C@@H]1C(=O)N[C@@H]1C#N

conformer,shape,relative energy (eV)
1,C1-C2-C4-C5 172°,0.000
2,C1-C2-C4-C5 -87°,0.046
3,C1-C2-C4-C5 171°,0.072